Computed bond lengths and angles (isolated molecules, atoms numbered as in the SMILES, hydrogens last)

CC/C=C\C=N/O

bond: length (Å)
- C1-C2: 1.528
- C2-C3: 1.495
- C3=C4: 1.343
- C4-C5: 1.452
- C5=N6: 1.284
- N6-O7: 1.402

angle: value (degrees)
- C1-C2-C3: 111.2
- C2-C3-C4: 127.8
- C3-C4-C5: 124.3
- C4-C5-N6: 126.7
- C5-N6-O7: 111.7

CC/C=C\C=N\O

bond: length (Å)
- C1-C2: 1.528
- C2-C3: 1.496
- C3=C4: 1.342
- C4-C5: 1.449
- C5=N6: 1.281
- N6-O7: 1.399

angle: value (degrees)
- C1-C2-C3: 111.3
- C2-C3-C4: 127.4
- C3-C4-C5: 125.2
- C4-C5-N6: 118.6
- C5-N6-O7: 110.2